Reaction energies (computed, gas phase, 298.15 K, ±3 to 5 kJ/mol)

reaction: type, heat of reaction (kJ/mol), ΔG (kJ/mol)
CC(C)c1c[nH]c(S(=O)(=O)Nc2ccsc2)n1 + O[N+](=O)[O-] ⇌ CC(C)c1nc(S(=O)(=O)Nc2ccsc2)[nH]c1[N+](=O)[O-] + O: nitration of the aromatic ring with nitric acid, -109.0, -102.2
CC(C)c1c[nH]c(S(=O)(=O)Nc2ccsc2)n1 + C ⇌ CC + CCc1c[nH]c(S(=O)(=O)Nc2ccsc2)n1: exchange of groups with methane, 19.3, 13.3
CC(C)c1cc(C#N)c(F)cn1 + O ⇌ CC(C)c1cc(C(N)=O)c(F)cn1: addition of water to the C≡N bond, -87.9, -39.9
CC(C)c1cc(C(C)C=NO)c2cncnc2c1C(C)C + [H][H] ⇌ CC(C)c1cc(C(C)CNO)c2cncnc2c1C(C)C: hydrogenation of the C=N bond, -55.9, -20.4
CC(C)c1cc(C(C)C=NO)c2cncnc2c1C(C)C + C ⇌ CCC + Cc1c(C(C)C)cc(C(C)C=NO)c2cncnc12: exchange of groups with methane, 4.3, -7.8
CC(C)c1cc(CCc2ccccc2)ccc1Oc1nnc[nH]1 + ClCl ⇌ CC(CCl)c1cc(CCc2ccccc2)ccc1Oc1nnc[nH]1 + Cl: chlorination of a saturated carbon, -118.9, -114.5
CC(C)c1cc(CCc2ccccc2)ccc1Oc1nnc[nH]1 + O[N+](=O)[O-] ⇌ CC(C)c1cc(CCc2ccccc2[N+](=O)[O-])ccc1Oc1nnc[nH]1 + O: nitration of the aromatic ring with nitric acid, -127.3, -116.5
CC(C)c1cc(F)cs1 + C ⇌ CCC + Cc1cc(F)cs1: exchange of groups with methane, 18.0, 7.6
CC(C)c1cc(F)cs1 + ClCl ⇌ CC(CCl)c1cc(F)cs1 + Cl: chlorination of a saturated carbon, -118.8, -116.7
CC(C)c1cc(O)ccc1Oc1[nH]nnc1S + O[N+](=O)[O-] ⇌ CC(C)c1cc(O)c([N+](=O)[O-])cc1Oc1[nH]nnc1S + O: nitration of the aromatic ring with nitric acid, -138.7, -131.0
CC(C)c1cc(O)ccc1Oc1[nH]nnc1S + C ⇌ CC + CCc1cc(O)ccc1Oc1[nH]nnc1S: exchange of groups with methane, 14.3, 8.6
CC(C)c1cc(S(=O)(=O)NC2CCC2)ccc1F + [H][H] ⇌ CCC(C)NS(=O)(=O)c1ccc(F)c(C(C)C)c1: opening of the four-membered ring with hydrogen, -148.0, -117.7
CC(C)c1cc(S(=O)(=O)NC2CCC2)ccc1F + ClCl ⇌ CC(C)c1cc(S(=O)(=O)NC2CCC2)cc(Cl)c1F + Cl: chlorination of the aromatic ring, -106.0, -104.3
CC(C)c1cc(S(=O)(=O)NP(C)C(N)C#CS(C)(=O)=O)nnn1 + C ⇌ C#CS(C)(=O)=O + CC(C)c1cc(S(=O)(=O)NP(C)C(C)N)nnn1: exchange of groups with methane, 41.7, 26.5
CC(C)c1cc(S(=O)(=O)NP(C)C(N)C#CS(C)(=O)=O)nnn1 + ClCl ⇌ CC(C)c1cc(S(=O)(=O)NP(C)C(N)C#CS(=O)(=O)CCl)nnn1 + Cl: chlorination of a saturated carbon, -87.6, -85.7